**Electron affinities of radicals (calculated, isolated molecules, 298.15 K, ±0.5 kcal/mol)**

{"radical": "NC[N]C(=O)NCBr", "anion": "NC[N-]C(=O)NCBr", "electron_affinity_kcal_per_mol": 74.2}
{"radical": "NC(=O)C1=C(C(=O)O)[N]N=C1", "anion": "NC(=O)c1cn[n-]c1C(=O)O", "electron_affinity_kcal_per_mol": 96.1}
{"radical": "NC(=O)c1cn[nH]c1C([O])=O", "anion": "NC(=O)c1cn[nH]c1C(=O)[O-]", "electron_affinity_kcal_per_mol": 111.6}
{"radical": "[CH2]S(=O)(=O)c1cscc1C1CC1", "anion": "[CH2-]S(=O)(=O)c1cscc1C1CC1", "electron_affinity_kcal_per_mol": 55.8}